## Calculated enthalpies of isomers of C11H12Cl2 (isolated molecules, 298.15 K, ±0.01 eV)

isomer	enthalpy above the lowest of these (eV)
Clc1ccc([C@H]2CC[C@H](Cl)C2)cc1	0.010
Clc1ccc([C@H]2CC[C@@H](Cl)C2)cc1	0.000